## Calculated reaction enthalpies from bond strengths (isolated molecules, 298.15 K, bond dissociation enthalpies in kcal/mol, ±0.4 kcal/mol)

O=CC(Cl)CCCl + BrBr (bromine) → ClCCBr + O=CC(Cl)Br; broken C-C in O=CC(Cl)CCCl 79.7, Br-Br in BrBr (bromine) 46.0; formed C-Br in ClCCBr 70.1, C-Br in O=CC(Cl)Br 54.8; ΔH 125.7 - 124.9 = 0.8 kcal/mol

O=CC(Cl)CO + Br (hydrogen bromide) → O=CC(Br)CO + Cl (hydrogen chloride); broken C-Cl in O=CC(Cl)CO 75.0, Br-H in Br (hydrogen bromide) 87.2; formed C-Br in O=CC(Br)CO 61.8, Cl-H in Cl (hydrogen chloride) 103.0; ΔH 162.2 - 164.8 = -2.6 kcal/mol

O=CC([SiH3])CBr + [H][H] (hydrogen) → CBr (bromomethane) + O=CC[SiH3]; broken C-C in O=CC([SiH3])CBr 80.3, H-H in [H][H] (hydrogen) 104.1; formed C-H in CBr (bromomethane) 100.6, C-H in O=CC[SiH3] 93.5; ΔH 184.4 - 194.1 = -9.7 kcal/mol